# Geometry (calculated, isolated molecules, Å, at the energy minimum)

29
C14H14O
C 2.126 4.150 -0.581
H -1.508 0.512 0.059
H 0.032 3.996 -0.402
C -2.700 -3.962 0.633
H -3.643 -3.735 0.141
C 0.876 3.303 -0.397
C 0.954 1.032 -1.435
H 0.004 -4.172 0.397
C -0.334 -3.146 0.327
C -1.695 -2.867 0.411
C 0.189 -0.800 0.059
H -2.335 -4.914 0.251
C -2.101 -1.535 0.308
H -2.904 -4.089 1.697
C 0.786 2.349 -1.552
H 0.883 0.404 -2.315
O 2.126 5.344 -0.739
H 1.225 0.828 2.018
C 1.192 0.323 -0.131
H 1.651 -2.366 0.089
C 1.147 1.273 1.033
H -3.155 -1.296 0.362
H 3.069 3.571 -0.563
H 0.600 2.782 -2.527
H 0.934 3.205 1.811
C -1.175 -0.516 0.137
C 0.597 -2.126 0.154
C 0.975 2.590 0.920
H 2.184 -0.141 -0.163

Structure: Cc1ccc([C@@H]2C=C[C@@H](C=O)C=C2)cc1

31
C11H14N2O4
H 0.881 3.191 -0.061
H 1.375 0.836 -4.786
C 0.714 1.586 -2.891
O -2.862 -2.426 1.513
C -1.045 -0.985 1.144
H -3.306 -3.587 3.176
C 0.293 -0.655 1.329
H -0.509 3.024 -1.156
H -2.876 -4.492 1.716
C 0.374 2.522 -0.754
C -0.091 1.272 -0.042
C -3.401 -3.619 2.095
C -1.561 -2.229 1.772
H 2.565 0.680 -3.488
H 0.246 0.649 -2.573
C -1.844 -0.144 0.378
H -4.444 -3.639 1.800
H -0.074 2.224 -3.306
H 2.260 2.259 -4.219
H 0.918 -1.299 1.924
H 3.259 0.005 3.467
C 0.796 0.497 0.731
H -2.889 -0.371 0.223
O -0.891 -2.979 2.435
O 1.308 2.241 -1.779
C 2.204 0.919 0.831
N 3.049 0.731 1.776
C 1.796 1.325 -3.909
N -1.380 0.962 -0.207
O 2.521 0.017 2.854
H 2.614 1.484 0.006

Structure: CCOCc1ncc(C(=O)OC)cc1/C=N\O

30
C9H19NO
C -1.136 -0.951 0.474
C -0.165 -0.242 2.626
H -2.270 2.177 -0.516
H -0.652 1.720 0.017
H 1.312 -1.820 -0.872
C 2.898 -0.399 -1.244
H -0.836 -1.328 -0.500
H -3.113 -0.733 -1.422
C 1.289 -0.390 0.705
H 3.626 -0.800 -0.540
C -2.157 0.174 0.290
H 2.398 1.515 -2.124
H -4.141 0.400 -0.549
H 0.757 -0.238 -1.377
H -1.309 1.066 -1.487
N 0.039 -0.558 1.225
H 0.783 -0.328 3.146
H 4.110 1.321 -1.760
C 1.498 -0.749 -0.760
H 2.965 1.608 -0.451
C 3.105 1.100 -1.403
O 2.217 0.004 1.397
H -0.542 0.773 2.763
H -0.887 -0.942 3.046
C -3.383 -0.373 -0.427
H -1.616 -1.780 1.003
C -1.559 1.354 -0.464
H -2.462 0.515 1.284
H 3.062 -0.895 -2.203
H -3.831 -1.202 0.121

Structure: CCCC(=O)N(C)CC(C)C

19
C8H7NO2S
N -0.740 -1.204 -1.251
C -0.338 -0.192 -0.519
H -0.774 4.481 -0.436
O -0.200 -2.341 -0.650
C -0.927 3.478 -0.802
H 0.396 -3.742 1.557
C 0.509 -1.962 0.425
C -0.724 1.166 -0.862
C 0.471 -0.621 0.575
C -1.678 3.181 -1.904
O 1.853 -2.437 2.272
S -1.723 1.501 -2.221
H 1.841 -3.600 0.544
H 0.943 -0.037 1.343
C -0.378 2.316 -0.201
H 0.246 2.325 0.680
H -2.207 3.863 -2.549
C 1.162 -3.048 1.201
H 2.265 -3.126 2.795

Structure: OCc1cc(-c2cccs2)no1